**Computed geometry and vibrations of CCOC(=S)C[Si](C)(C)C, C7H16OSSi (isolated molecules, Å, at the energy minimum)**

26
C7H16OSSi
H -3.0352 -2.5593 -0.1623
O 0.7889 1.6000 -0.3501
H 2.3589 2.8447 0.1299
H 2.1210 1.4599 -2.6008
H 0.4058 -1.8092 2.2717
C 0.3838 1.2131 0.8597
H 3.3737 2.6241 -2.1577
H -0.0794 -2.5681 -1.2478
C -0.0005 -1.5132 -0.9801
H -0.2565 -0.9205 -1.8591
C 2.3423 2.3250 -1.9787
C -2.8994 -1.4931 0.0241
H -1.5590 1.2756 0.0176
H 1.0418 -1.3086 -0.7311
H -0.6476 -3.1414 1.7769
H -1.5083 0.9361 1.7679
H -3.2132 -0.9545 -0.8709
C -0.6089 -2.0679 1.9699
Si -1.1231 -1.1157 0.4556
H -3.5689 -1.2111 0.8380
H 2.7984 1.1720 -0.1966
H -1.2700 -1.8540 2.8108
H 1.6887 3.1428 -2.2747
C 2.1602 1.9936 -0.5201
C -1.0245 0.7500 0.8108
S 1.3311 1.1797 2.1969

Harmonic vibrations (cm^-1): 20, 44, 82, 92, 143, 153, 158, 164, 174, 179, 200, 219, 225, 252, 276, 328, 411, 524, 597, 644, 680, 684, 695, 711, 719, 758, 787, 817, 817, 868, 872, 875, 936, 1053, 1115, 1138, 1150, 1185, 1255, 1289, 1290, 1297, 1298, 1326, 1399, 1430, 1450, 1455, 1458, 1460, 1468, 1470, 1476, 1495, 1504, 1522, 3027, 3028, 3029, 3051, 3054, 3061, 3106, 3109, 3110, 3112, 3113, 3115, 3122, 3128, 3132, 3140
Zero-point energy: 571 kJ/mol
Entropy at 298.15 K (vibrations below 60 cm^-1 counted as 60): 504.7 J/(mol K)
Rotational constants (GHz): 1.343, 0.599, 0.489